# Conformers (calculated, gas phase, atoms numbered as in the SMILES, hydrogens last, ±0.1 kcal/mol)

## O/N=C/[C@@H]1CC[C@H]2C[C@H]2C1

conformer  shape                                  ΔE (kcal/mol)
1          H11-O1-N2-C3 -180°; N2-C3-C4-C5 -120°  0.00
2          H11-O1-N2-C3 179°; N2-C3-C4-C5 119°    0.40
3          H11-O1-N2-C3 179°; N2-C3-C4-C5 2°      0.45
4          H11-O1-N2-C3 180°; N2-C3-C4-C5 126°    0.66
5          H11-O1-N2-C3 179°; N2-C3-C4-C5 -111°   0.92

## CC(=O)O/N=C/[C@@H]1C[C@H](N)CCN1

conformer  shape                                                                                                                  ΔE (kcal/mol)
1          C1-C2-O4-N5 0°; C2-O4-N5-C6 179°; N5-C6-C7-C8 -119°; C8-C9-N10-H22 57°; C6 on C7 equatorial; N10 on C9 equatorial      0.00
2          C1-C2-O4-N5 -175°; C2-O4-N5-C6 -170°; N5-C6-C7-C8 -117°; C8-C9-N10-H22 57°; C6 on C7 equatorial; N10 on C9 equatorial  0.04
3          C1-C2-O4-N5 174°; C2-O4-N5-C6 167°; N5-C6-C7-C8 -124°; C8-C9-N10-H22 -65°; C6 on C7 equatorial; N10 on C9 equatorial   0.13
4          C1-C2-O4-N5 1°; C2-O4-N5-C6 -179°; N5-C6-C7-C8 -1°; C8-C9-N10-H22 60°; C6 on C7 equatorial; N10 on C9 equatorial       0.79
5          C1-C2-O4-N5 -178°; C2-O4-N5-C6 -174°; N5-C6-C7-C8 0°; C8-C9-N10-H22 58°; C6 on C7 equatorial; N10 on C9 equatorial     0.84

## CC(=O)O/N=C\[C@@H]1C[C@@H](N)CCN1

conformer  shape                                                                                                            ΔE (kcal/mol)
1          C1-C2-O4-N5 1°; C2-O4-N5-C6 -179°; N5-C6-C7-C8 -82°; C8-C9-N10-H22 -57°; C6 on C7 equatorial; N10 on C9 axial    0.00
2          C1-C2-O4-N5 180°; C2-O4-N5-C6 176°; N5-C6-C7-C8 -171°; C8-C9-N10-H22 -57°; C6 on C7 axial; N10 on C9 equatorial  1.45
3          C1-C2-O4-N5 -1°; C2-O4-N5-C6 179°; N5-C6-C7-C8 72°; C8-C9-N10-H22 -57°; C6 on C7 equatorial; N10 on C9 axial     2.57
4          C1-C2-O4-N5 178°; C2-O4-N5-C6 142°; N5-C6-C7-C8 -22°; C8-C9-N10-H22 62°; C6 on C7 axial; N10 on C9 equatorial    3.29

## CC(=O)O/N=C\[C@@H]1C[C@H](N)CCN1

conformer  shape                                                                                                                  ΔE (kcal/mol)
1          C1-C2-O4-N5 0°; C2-O4-N5-C6 180°; N5-C6-C7-C8 -167°; C8-C9-N10-H22 62°; C6 on C7 equatorial; N10 on C9 equatorial      0.00
2          C1-C2-O4-N5 -179°; C2-O4-N5-C6 -178°; N5-C6-C7-C8 -83°; C8-C9-N10-H22 -60°; C6 on C7 equatorial; N10 on C9 equatorial  0.52
3          C1-C2-O4-N5 -174°; C2-O4-N5-C6 -170°; N5-C6-C7-C8 -85°; C8-C9-N10-H22 -62°; C6 on C7 equatorial; N10 on C9 equatorial  0.52
4          C1-C2-O4-N5 0°; C2-O4-N5-C6 179°; N5-C6-C7-C8 -142°; C8-C9-N10-H22 -60°; C6 on C7 equatorial; N10 on C9 equatorial     0.54
5          C1-C2-O4-N5 -2°; C2-O4-N5-C6 177°; N5-C6-C7-C8 -168°; C8-C9-N10-H22 67°; C6 on C7 axial; N10 on C9 axial               1.33

## CNc1ccc(NN)c(Cl)c1SC

conformer  shape                                                                      ΔE (kcal/mol)
1          C1-N2-C3-C4 -19°; C5-C6-N7-N8 27°; C6-N7-N8-H21 34°; C9-C11-S12-C13 -99°   0.00
2          C1-N2-C3-C4 -19°; C5-C6-N7-N8 -27°; C6-N7-N8-H21 -34°; C9-C11-S12-C13 74°  0.38
3          C1-N2-C3-C4 -19°; C5-C6-N7-N8 26°; C6-N7-N8-H21 34°; C9-C11-S12-C13 74°    0.54
4          C1-N2-C3-C4 21°; C5-C6-N7-N8 28°; C6-N7-N8-H21 92°; C9-C11-S12-C13 -75°    0.86
5          C1-N2-C3-C4 18°; C5-C6-N7-N8 -112°; C6-N7-N8-H21 28°; C9-C11-S12-C13 88°   2.00

## COC/C=C/[C@@H](O)c1ccc(C#N)cc1

conformer  shape                                                                                      ΔE (kcal/mol)
1          C1-O2-C3-C4 -179°; O2-C3-C4-C5 0°; C4-C5-C6-O7 116°; C5-C6-O7-H24 -48°; C5-C6-C8-C9 -119°  0.00
2          C1-O2-C3-C4 177°; O2-C3-C4-C5 124°; C4-C5-C6-O7 118°; C5-C6-O7-H24 -52°; C5-C6-C8-C9 65°   0.19
3          C1-O2-C3-C4 -81°; O2-C3-C4-C5 -9°; C4-C5-C6-O7 120°; C5-C6-O7-H24 -48°; C5-C6-C8-C9 66°    0.55
4          C1-O2-C3-C4 -180°; O2-C3-C4-C5 1°; C4-C5-C6-O7 -1°; C5-C6-O7-H24 177°; C5-C6-C8-C9 -66°    0.55